**Calculated interaction energies (gas phase, molecules kept rigid in the shapes that they have in contact, zero with the same shapes far apart, from a machine-learned potential, ±0.004 eV)**

**C#C[P@@H]C and fluoroform, FC(F)F, P···C**

| distance (Å) | interaction energy (eV) |
| --- | --- |
| 3.37 | -0.079 |
| 3.57 | -0.134 |
| 3.77 | -0.147 |
| 3.97 | -0.140 |
| 4.17 | -0.125 |
| 4.47 | -0.099 |
| 4.77 | -0.077 |
| 5.27 | -0.049 |
| 5.77 | -0.032 |
| 6.77 | -0.015 |
| 7.77 | -0.008 |
| 9.77 | -0.003 |

**benzonitrile, N#Cc1ccccc1 and hydrogen peroxide, OO, N···H**

| distance (Å) | interaction energy (eV) |
| --- | --- |
| 1.61 | -0.134 |
| 1.81 | -0.275 |
| 2.01 | -0.306 |
| 2.21 | -0.288 |
| 2.41 | -0.253 |
| 2.71 | -0.197 |
| 3.01 | -0.150 |
| 3.51 | -0.096 |
| 4.01 | -0.063 |
| 5.01 | -0.031 |
| 6.01 | -0.017 |
| 8.01 | -0.007 |

**CP(C)[C@@H]1CS1 and fluoromethane, CF, S···C**

| distance (Å) | interaction energy (eV) |
| --- | --- |
| 3.41 | -0.057 |
| 3.61 | -0.131 |
| 3.81 | -0.147 |
| 4.01 | -0.138 |
| 4.21 | -0.120 |
| 4.51 | -0.092 |
| 4.81 | -0.068 |
| 5.31 | -0.042 |
| 5.81 | -0.026 |
| 6.81 | -0.012 |
| 7.81 | -0.006 |
| 9.81 | -0.002 |

**CS[C@@H](C)Br and water, O, S···H**

| distance (Å) | interaction energy (eV) |
| --- | --- |
| 2.05 | -0.082 |
| 2.25 | -0.198 |
| 2.45 | -0.224 |
| 2.65 | -0.210 |
| 2.85 | -0.181 |
| 3.15 | -0.135 |
| 3.45 | -0.097 |
| 3.95 | -0.054 |
| 4.45 | -0.032 |
| 5.45 | -0.012 |
| 6.45 | -0.005 |
| 8.45 | -0.001 |

**N#CCC(N)=O and ethanol, CCO, O···H**

| distance (Å) | interaction energy (eV) |
| --- | --- |
| 1.52 | -0.197 |
| 1.72 | -0.418 |
| 1.92 | -0.467 |
| 2.12 | -0.440 |
| 2.32 | -0.383 |
| 2.62 | -0.290 |
| 2.92 | -0.211 |
| 3.42 | -0.122 |
| 3.92 | -0.072 |
| 4.92 | -0.029 |
| 5.92 | -0.014 |
| 7.92 | -0.004 |

**C[SiH2]S and acetamide, CC(N)=O, S···H**

| distance (Å) | interaction energy (eV) |
| --- | --- |
| 2.22 | -0.207 |
| 2.42 | -0.297 |
| 2.62 | -0.318 |
| 2.82 | -0.305 |
| 3.02 | -0.277 |
| 3.32 | -0.226 |
| 3.62 | -0.179 |
| 4.12 | -0.117 |
| 4.62 | -0.077 |
| 5.62 | -0.036 |
| 6.62 | -0.018 |
| 8.62 | -0.007 |